Computed electron affinities of radicals (gas phase, 298.15 K, from a machine-learned potential, ±0.017 eV)

{"radical": "N=C([O])CF", "anion": "N=C([O-])CF", "electron_affinity_ev": 3.107}
{"radical": "N=C([O])CO", "anion": "N=C([O-])CO", "electron_affinity_ev": 3.278}
{"radical": "N=C([O])COC(F)(F)F", "anion": "N=C([O-])COC(F)(F)F", "electron_affinity_ev": 3.361}